A relaxed molecule, computed positions (bohr). Atoms in the order of the SMILES, hydrogens last

**C[C@H](Oc1ccccc1)OS(C)(=O)=O**

Positions:
C1 -1.610 -5.552 0.457
C2 -1.188 -2.748 0.317
O3 -0.242 -2.169 -2.042
C4 -0.139 0.326 -2.777
C5 0.842 0.722 -5.186
C6 1.010 3.155 -6.137
C7 0.205 5.205 -4.695
C8 -0.763 4.784 -2.293
C9 -0.940 2.348 -1.305
O10 0.758 -2.014 2.131
S11 -0.087 -1.258 4.895
C12 2.660 0.380 5.756
O13 -2.169 0.454 4.737
O14 -0.331 -3.468 6.406
H15 -2.205 -6.073 2.352
H16 0.142 -6.523 0.001
H17 -3.061 -6.088 -0.895
H18 -2.881 -1.659 0.754
H19 1.451 -0.895 -6.275
H20 1.769 3.452 -8.010
H21 0.333 7.102 -5.435
H22 -1.392 6.357 -1.155
H23 -1.682 2.083 0.579
H24 2.882 1.990 4.504
H25 4.254 -0.904 5.618
H26 2.382 0.986 7.697

C2 [C@H]: H18, O3, O10 anticlockwise seen from C1